# Geometry, calculated (isolated molecules, Å, at the energy minimum)

## CN(CCSc1ccccc1)c1[nH]nc(O)c1CBr, C13H16BrN3OS

Rotational constants (GHz): 0.399, 0.223, 0.188

35
CN(CCSc1ccccc1)c1[nH]nc(O)c1CBr C13H16BrN3OS
N -1.2515 -0.9702 -0.0373
N -1.9619 -0.9344 -1.2121
H 1.0231 -2.6001 -3.2108
H 1.9879 -2.7079 -1.7205
H -1.6354 -0.4898 0.7586
C 0.0211 1.9458 1.0728
H -2.3279 -1.2539 -3.4972
Br 2.6071 -0.7044 -3.0612
C -0.3656 2.1721 -0.2504
N 0.9412 -1.3711 0.8222
C 0.3929 -1.4177 2.1650
H 2.8250 -1.0337 1.5700
S 1.7169 1.7845 1.5503
C -2.2989 2.0496 1.7461
C 0.2201 -1.5099 -1.5872
C -1.0694 -1.2659 -2.1135
H 1.8914 0.8448 -0.6532
C 1.3535 -2.0700 -2.3251
C 0.0536 -1.2749 -0.2233
H -3.0447 2.0101 2.5280
H 0.0197 -0.4551 2.5228
H 3.4249 0.9160 0.1834
C -0.9529 1.8971 2.0710
H -0.6542 1.7385 3.0987
H 2.7908 -1.3777 -0.1522
O -1.3813 -1.4062 -3.4166
H 1.1739 -1.7506 2.8441
C -1.7097 2.3018 -0.5709
H -3.7270 2.3338 0.1679
H 0.3786 2.2416 -1.0312
C 2.2826 -0.8345 0.6469
C 2.3743 0.6488 0.3014
H -0.4181 -2.1448 2.1908
C -2.6818 2.2385 0.4236
H -1.9983 2.4499 -1.6014

## C/C=C\C=C/CC, C7H12

Rotational constants (GHz): 7.910, 1.026, 0.971

19
C/C=C\C=C/CC C7H12
H 2.2437 -0.1702 -2.2729
C 0.7913 -0.8119 -0.0541
H -2.6874 1.0611 2.7079
H 3.7323 -0.5147 -1.3955
H 0.3772 -1.2061 0.8649
H -1.0722 1.5988 2.2355
C -1.9891 0.2381 0.8221
H 2.4468 -2.0420 0.1882
H 0.4458 0.6259 -1.6456
H -1.5701 -0.6588 1.2747
H -3.0009 -0.0193 0.5006
H -2.4908 2.2601 1.4300
C 1.9835 -1.2935 -0.4441
H -1.6480 1.4285 -0.9879
C 0.0121 0.1988 -0.7510
C -2.0661 1.3546 1.8629
H 2.9332 -1.7903 -2.2914
C -1.1955 0.6544 -0.3768
C 2.7542 -0.9136 -1.6676